Vibrations (computed, isolated molecules, harmonic)

CNS(=O)(=O)c1noc([C@H](C(N)=O)[N+](=O)[O-])c1NN, C6H10N6O6S:

Vibrational wavenumbers, cm⁻¹: 19, 39, 43, 61, 73, 86, 107, 118, 146, 164, 174, 197, 222, 249, 276, 302, 318, 346, 366, 372, 384, 408, 413, 423, 464, 518, 526, 577, 598, 600, 626, 651, 662, 670, 696, 721, 795, 804, 850, 863, 924, 941, 991, 1022, 1049, 1098, 1122, 1146, 1153, 1163, 1168, 1202, 1268, 1296, 1333, 1345, 1360, 1400, 1408, 1421, 1448, 1467, 1486, 1509, 1523, 1552, 1593, 1638, 1666, 1717, 1777, 3042, 3088, 3133, 3171, 3468, 3528, 3569, 3585, 3589, 3728
Zero-point energy: 130.1 kcal/mol
Entropy at 298.15 K (vibrations below 60 cm^-1 counted as 60): 589.0 J/(mol K)
Rotational constants (GHz): 0.732, 0.217, 0.206

CNc1[nH]c(N)nc1/C=N/O, C5H9N5O:

Vibrational wavenumbers, cm⁻¹: 62, 101, 119, 142, 164, 201, 213, 237, 330, 346, 347, 360, 408, 422, 426, 564, 615, 682, 717, 745, 777, 830, 878, 972, 982, 1032, 1070, 1142, 1155, 1165, 1229, 1249, 1277, 1305, 1423, 1457, 1481, 1499, 1507, 1524, 1536, 1616, 1650, 1675, 1679, 3005, 3080, 3141, 3145, 3526, 3538, 3623, 3678, 3851
Zero-point energy: 99.9 kcal/mol
Entropy at 298.15 K (vibrations below 60 cm^-1 counted as 60): 436.8 J/(mol K)
Rotational constants (GHz): 1.606, 0.772, 0.528

CNc1[nH]c([P@](C)[C@H](C(=O)O)C(C)C)nc1F, C10H17FN3O2P:

Vibrational wavenumbers, cm⁻¹: 25, 27, 55, 67, 93, 96, 114, 137, 155, 161, 176, 201, 222, 231, 237, 244, 276, 283, 296, 339, 352, 371, 418, 425, 458, 481, 547, 613, 662, 677, 683, 700, 711, 729, 748, 785, 822, 860, 883, 895, 921, 929, 940, 984, 985, 1008, 1054, 1131, 1148, 1149, 1175, 1188, 1199, 1230, 1236, 1269, 1300, 1330, 1334, 1362, 1379, 1406, 1409, 1425, 1428, 1436, 1464, 1466, 1477, 1479, 1489, 1498, 1502, 1510, 1514, 1515, 1526, 1670, 1801, 3022, 3028, 3032, 3039, 3042, 3058, 3102, 3104, 3108, 3112, 3120, 3131, 3139, 3139, 3358, 3562, 3644
Zero-point energy: 173.4 kcal/mol
Entropy at 298.15 K (vibrations below 60 cm^-1 counted as 60): 587.3 J/(mol K)
Rotational constants (GHz): 0.674, 0.263, 0.256

CNc1[nH]c([P@](C)[C@@H](C(=O)O)C(C)C)nc1F, C10H17FN3O2P:

Vibrational wavenumbers, cm⁻¹: 24, 27, 52, 58, 90, 102, 121, 146, 164, 174, 176, 204, 217, 225, 246, 256, 259, 281, 303, 338, 359, 368, 421, 430, 464, 495, 547, 603, 634, 662, 683, 697, 708, 729, 747, 799, 822, 862, 880, 897, 916, 933, 938, 980, 1000, 1007, 1055, 1124, 1138, 1148, 1177, 1187, 1190, 1201, 1230, 1238, 1317, 1329, 1334, 1344, 1385, 1403, 1411, 1422, 1427, 1446, 1463, 1466, 1477, 1478, 1493, 1502, 1502, 1510, 1515, 1526, 1526, 1674, 1808, 3024, 3026, 3028, 3038, 3042, 3055, 3098, 3104, 3106, 3125, 3131, 3138, 3140, 3144, 3384, 3560, 3644
Zero-point energy: 173.4 kcal/mol
Entropy at 298.15 K (vibrations below 60 cm^-1 counted as 60): 586.5 J/(mol K)
Rotational constants (GHz): 0.758, 0.231, 0.219

CNc1[nH]c(SC)nc1O, C5H9N3OS:

Vibrational wavenumbers, cm⁻¹: 25, 48, 112, 155, 158, 183, 208, 269, 282, 310, 319, 411, 467, 479, 540, 660, 670, 718, 739, 754, 820, 988, 994, 1008, 1056, 1130, 1158, 1182, 1206, 1265, 1359, 1360, 1423, 1456, 1463, 1464, 1479, 1487, 1500, 1519, 1528, 1706, 3020, 3064, 3098, 3131, 3164, 3167, 3546, 3668, 3830
Zero-point energy: 94.0 kcal/mol
Entropy at 298.15 K (vibrations below 60 cm^-1 counted as 60): 436.2 J/(mol K)
Rotational constants (GHz): 2.545, 0.654, 0.542

CNc1[nH]cc(Br)c1CCO, C7H11BrN2O:

Vibrational wavenumbers, cm⁻¹: 46, 61, 89, 109, 138, 169, 192, 212, 274, 320, 324, 375, 407, 474, 503, 516, 624, 655, 701, 734, 737, 832, 871, 945, 954, 1046, 1057, 1080, 1097, 1152, 1168, 1178, 1207, 1248, 1250, 1338, 1367, 1392, 1410, 1423, 1456, 1469, 1478, 1501, 1514, 1518, 1524, 1546, 1632, 3006, 3031, 3039, 3090, 3096, 3111, 3135, 3285, 3538, 3677, 3814
Zero-point energy: 113.1 kcal/mol
Entropy at 298.15 K (vibrations below 60 cm^-1 counted as 60): 460.6 J/(mol K)
Rotational constants (GHz): 1.179, 0.509, 0.397